Torsional profiles of CO[C@@H]1CCC(=O)N1 (calculated, gas phase, the rest relaxed at each angle, atoms numbered as in the SMILES, hydrogens last, machine-learned potential, ±0.004 eV):

C1-O2-C3-C4 angle (degrees): relative energy (eV)
0: 0.243
30: 0.118
60: 0.032
90: 0.141
120: 0.191
150: 0.079
180: 0.000
210: 0.067
240: 0.106
270: 0.038
300: 0.082
330: 0.207